Computed isomers (gas phase, 298.15 K)

**C5H9NO (±0.7 kJ/mol)**

isomer: enthalpy above the lowest of these (kJ/mol)
C1N[C@@H]2CC[C@@H]2O1: 0.0
C1N[C@@H]2CC[C@H]2O1: 134.2

**C14H21FN4O2 (±1.3 kJ/mol)**

CCO[C@@H]1N[C@@H](CCc2ccc(F)nn2)[C@H]2OCC[C@H]2N1: 0.0
CCO[C@@H]1N[C@@H](CCc2ccc(F)nn2)[C@@H]2OCC[C@H]2N1: 3.1
CCO[C@@H]1N[C@@H]2CCO[C@@H]2[C@@H](CCc2ccc(F)nn2)N1: 4.4
CCO[C@@H]1N[C@@H]2CCO[C@H]2[C@@H](CCc2ccc(F)nn2)N1: 15.8

**C12H17NO (±3 kJ/mol)**

CC(C)(C)[C@@H]1O[C@H]1c1ccc(N)cc1: 0.0
CC(C)(C)[C@@H]1N[C@H]1Oc1ccccc1: 46.3

**C16H21ClO2 (±1.2 kJ/mol)**

CC(C)(C)c1ccccc1OC(=O)[C@@H]1CCC[C@@H]1Cl: 0.0
CC(C)(C)c1ccccc1OC(=O)[C@@H]1CCC[C@H]1Cl: 0.6